**Computed tautomeric equilibria (gas phase, 298.15 K, machine-learned potential, ±0.02 eV)**

{"tautomer_a": "COCCC(=O)C(O)CCl", "tautomer_b": "COCCC(O)=C(O)CCl", "delta_h_a_to_b_ev": 0.321, "delta_g_a_to_b_ev": 0.294}
{"tautomer_a": "COCCC(=O)C(O)CCl", "tautomer_b": "COCCC(O)C(=O)CCl", "delta_h_a_to_b_ev": 0.028, "delta_g_a_to_b_ev": -0.003}
{"tautomer_a": "COCCC(=O)C(O)CCl", "tautomer_b": "COCC=C(O)C(O)CCl", "delta_h_a_to_b_ev": 0.389, "delta_g_a_to_b_ev": 0.370}
{"tautomer_a": "COCCC(=O)C(O)CCl", "tautomer_b": "COCCC(O)C(O)=CCl", "delta_h_a_to_b_ev": 0.366, "delta_g_a_to_b_ev": 0.361}
{"tautomer_a": "CC(=O)c1cc(C)cc(C(C)c2cnnnc2)c1", "tautomer_b": "C=C(O)c1cc(C)cc(C(C)c2cnnnc2)c1", "delta_h_a_to_b_ev": 0.528, "delta_g_a_to_b_ev": 0.544}
{"tautomer_a": "O=C1OC(C2CC2)CC1O", "tautomer_b": "OC1=C(O)OC(C2CC2)C1", "delta_h_a_to_b_ev": 1.203, "delta_g_a_to_b_ev": 1.165}
{"tautomer_a": "O=C1OC(C2CC2)CC1O", "tautomer_b": "O=C1CC(C2CC2)OC1O", "delta_h_a_to_b_ev": 0.611, "delta_g_a_to_b_ev": 0.595}
{"tautomer_a": "O=C1OC(C2CC2)CC1O", "tautomer_b": "OC1=CC(C2CC2)OC1O", "delta_h_a_to_b_ev": 0.987, "delta_g_a_to_b_ev": 0.971}
{"tautomer_a": "COCC(C)(CSC)c1cnn[nH]1", "tautomer_b": "COCC(C)(CSC)c1cn[nH]n1", "delta_h_a_to_b_ev": -0.057, "delta_g_a_to_b_ev": -0.063}
{"tautomer_a": "COCC(C)(CSC)c1cnn[nH]1", "tautomer_b": "COCC(C)(CSC)c1c[nH]nn1", "delta_h_a_to_b_ev": 0.079, "delta_g_a_to_b_ev": 0.067}
{"tautomer_a": "CC(C)(C)c1cncc(O)c1", "tautomer_b": "CC(C)(C)C1=CN=CC(=O)C1", "delta_h_a_to_b_ev": 0.871, "delta_g_a_to_b_ev": 0.838}